## Geometry, calculated (isolated molecules, Å, at the energy minimum)

### C[S@@](=O)CC(=O)Cc1ccc(Cl)cc1, C10H11ClO2S

Rotational constants (GHz): 1.235, 0.250, 0.224

25
C10H11ClO2S
H -1.4424 0.4490 0.9561
O 0.9823 0.0378 2.6527
C 1.0083 2.0162 -0.7930
C 0.6803 -1.4447 0.8335
H -1.0222 -1.6029 3.1650
S -0.7543 -2.5630 0.9856
H -1.6266 -0.0312 -1.3442
C -0.7931 0.6248 -1.5606
H 1.5716 2.4611 0.0173
Cl 1.0877 2.0465 -4.7801
C 0.4756 -0.1378 1.5654
H 1.5370 -1.9749 1.2464
H 2.2120 2.9289 -2.3299
H -1.6674 -3.2618 3.0224
C -0.4389 0.8854 -2.8799
C -0.0764 1.1878 -0.5057
C 1.3744 2.2852 -2.1061
O -1.9546 -1.8285 0.5137
C -0.8394 -2.6021 2.7772
H -0.4132 1.7765 1.5456
H 0.0931 -3.0011 3.1718
H -0.9954 0.4546 -3.6989
C -0.4394 0.8830 0.9247
H 0.7977 -1.3032 -0.2396
C 0.6433 1.7145 -3.1397

### Cc1cc(NN)c(O)c(NO)c1, C7H11N3O2

Rotational constants (GHz): 1.124, 0.820, 0.488

23
C7H11N3O2
C 0.0153 -0.5531 -1.0555
C 0.5071 0.5280 1.4631
H 0.7796 -2.3809 -0.2414
C 0.5563 -1.3396 -0.0386
N -0.1488 -1.0939 -2.3550
H 0.6692 0.9596 2.4397
H -0.0626 3.6547 2.2299
H -1.3181 -0.9049 -3.9475
H 1.2199 -2.7112 2.1390
O -0.6974 2.9844 1.9689
N -1.3999 -0.7469 -2.9533
N -0.3070 2.6905 0.6302
C 1.4325 -1.6552 2.2978
H -1.2167 1.0288 -2.4219
H 1.0522 -1.3758 3.2789
C -0.0449 1.3171 0.4626
C 0.8154 -0.8087 1.2198
H -2.1553 -1.3214 -2.5918
H 2.5165 -1.5344 2.3168
C -0.2929 0.7819 -0.8034
O -0.8280 1.6119 -1.7448
H -1.0785 2.9651 0.0342
H -0.0136 -2.0962 -2.3276

### C=C[C@@H](CO)S/C=C\CN, C7H13NOS

Rotational constants (GHz): 1.656, 0.807, 0.691

23
C7H13NOS
O 1.7760 -1.0839 0.9591
H 2.3568 0.3036 -1.1979
C -2.0762 -0.5232 0.0420
H -0.2856 -2.5945 -0.6154
C 0.9842 3.0552 -0.0509
H 0.9412 -1.5706 0.8412
H -0.6988 -3.5189 0.6645
H 0.8380 2.8084 0.9908
C 1.4516 0.6691 -0.7080
S 0.1364 -0.2514 -1.5962
C -1.2634 0.2679 -0.6665
H -2.4087 -2.1425 1.3324
H -2.6872 -2.5115 -0.3523
C 1.5158 0.2814 0.7654
H 1.4212 2.4387 -1.9985
H 2.3345 0.8383 1.2239
H -2.9501 -0.0400 0.4678
H 0.5884 0.5808 1.2627
C 1.2928 2.1351 -0.9662
H 0.8799 4.0936 -0.3302
C -2.0017 -1.9950 0.3316
H -1.4909 1.3258 -0.7262
N -0.6541 -2.5663 0.3268

### CS(=O)(=O)N[C@@H](CN)C(=O)O, C4H10N2O4S

Rotational constants (GHz): 1.616, 0.639, 0.527

21
C4H10N2O4S
S 0.1888 2.0070 0.8013
H 1.7075 -0.9044 -1.5652
N -0.1542 -1.4465 -2.3518
H -0.9077 -0.2575 -0.1746
H -1.6211 2.7659 2.0513
O -0.0635 -2.8793 -0.0887
H -0.2591 -2.5948 -1.0182
N 0.8735 0.5367 0.6287
H 0.3164 -1.7270 -3.2007
H -0.7184 1.4856 2.9080
C 0.1661 -0.4764 -0.1311
O -0.3922 2.3225 -0.4666
C 0.3105 -1.8122 0.6024
H -1.8378 1.0636 1.5743
H 1.2766 0.1693 1.4849
H -1.0126 -0.9873 -2.6288
C 0.6853 -0.5279 -1.5694
C -1.1339 1.7991 1.9548
O 1.1592 2.8489 1.4131
O 0.7213 -1.8753 1.7322
H 0.6953 0.4899 -1.9560

### CS(=O)(=O)c1cccc2cc[nH]c12, C9H9NO2S

Rotational constants (GHz): 1.286, 0.630, 0.468

22
C9H9NO2S
C -0.3079 -0.6975 0.2988
O -0.3564 -3.2994 0.2815
C 0.4691 0.4660 0.2911
H 2.3912 -0.0758 -0.3254
H 0.2970 -1.2815 -2.5005
O 1.7645 -2.1209 -0.2802
H -1.8050 2.6857 1.5335
H 0.2760 -3.0702 -2.4800
S 0.3271 -2.2020 -0.3315
H 3.0673 2.3606 -0.1066
H -2.2029 -1.5309 0.8005
C -0.1339 -2.1650 -2.0367
N 1.7644 0.6738 -0.0859
C -1.3822 1.7519 1.1894
H 0.9467 3.7125 0.8454
C -1.6105 -0.6273 0.7698
C 2.0793 1.9984 0.1164
C -0.0612 1.7022 0.7311
C -2.1404 0.5919 1.2132
C 0.9913 2.6655 0.6031
H -1.2177 -2.1587 -2.1070
H -3.1558 0.6206 1.5802

### C#C[C@@H]1[C@@H](Oc2ncc(N(C)C)[nH]2)[C@H](Cl)C[C@H]([N+](=O)[O-])[C@]1(Cl)NO, C13H17Cl2N5O4

Rotational constants (GHz): 0.380, 0.116, 0.106

41
C13H17Cl2N5O4
H -0.5613 -3.5813 2.0561
O -1.2747 -0.4370 -0.6706
C 2.2326 -2.4064 0.6633
N 0.2542 1.3453 -0.2338
C 1.0240 -2.4539 1.6120
C -0.3378 -1.4438 -0.3085
Cl 0.4054 -1.6739 -2.8968
C -2.1416 -1.3374 2.6794
O 0.9818 -4.7305 2.2415
H -3.0178 -1.3408 3.2798
C -2.2779 4.3805 -2.4054
N -1.7962 1.7895 -0.9550
H 0.5922 -0.3778 1.3095
H -1.7644 6.2449 -0.6440
H 1.3976 -0.4948 -1.1420
H 1.3752 -5.2552 1.5371
H 1.3126 -3.5473 -0.9073
C 0.0879 2.7283 -0.3560
H 0.8837 3.4066 -0.1106
H -0.8872 -2.3716 -0.4574
H -2.8328 3.5103 -2.7474
C -1.1377 -1.3105 2.0142
N 0.3076 -3.6944 1.5439
H -0.8967 5.2302 0.5185
N 3.2814 -3.4348 1.0040
C 0.8958 -1.4571 -1.1952
N -1.8672 4.2052 -1.0152
H 2.7363 -1.4558 0.8229
H -2.7644 1.6254 -1.1600
C -1.1360 5.3640 -0.5336
H 2.7009 -2.5904 -1.4233
Cl 1.5946 -2.0654 3.2823
O 4.2089 -3.0697 1.6983
C -1.1718 3.0172 -0.7887
H -0.2046 5.5296 -1.0914
C -0.8886 0.8475 -0.5999
H -1.4165 4.5260 -3.0691
C 1.8169 -2.5912 -0.7879
C 0.0614 -1.3216 1.1801
H -2.9289 5.2495 -2.4734
O 3.1528 -4.5576 0.5298